## Bond strengths (calculated, isolated molecules, 298.15 K, ±2 kJ/mol)

### COC(=O)c1cccc(C2CC2)n1

bond: radicals formed, bond dissociation enthalpy (kJ/mol)
C-O: [CH3] + [O]C(=O)c1cccc(C2CC2)n1, 364.5
C-O: C[O] + O=[C]c1cccc(C2CC2)n1, 420.1
C-C: CO[C]=O + [c]1cccc(C2CC2)n1, 427.2
C-C: COC(=O)c1ccc[c]n1 + [CH]1CC1, 466.2
C-H: [CH2]OC(=O)c1cccc(C2CC2)n1 + [H], 414.2
C-H: COC(=O)c1[c]ccc(C2CC2)n1 + [H], 482.0
C-H: COC(=O)c1c[c]cc(C2CC2)n1 + [H], 469.5
C-H: COC(=O)c1cc[c]c(C2CC2)n1 + [H], 473.5
C-H: COC(=O)c1cccc([C]2CC2)n1 + [H], 425.9
C-H: COC(=O)c1cccc(C2[CH]C2)n1 + [H], 460.2

### COC(=O)c1cccc(Cc2ccccc2)n1

C-O: [CH3] + [O]C(=O)c1cccc(Cc2ccccc2)n1, 365.0
C-O: C[O] + O=[C]c1cccc(Cc2ccccc2)n1, 420.5
C-C: CO[C]=O + [c]1cccc(Cc2ccccc2)n1, 420.3
C-C: COC(=O)c1ccc[c]n1 + [CH2]c1ccccc1, 367.4
C-C: [CH2]c1cccc(C(=O)OC)n1 + [c]1ccccc1, 386.8
C-H: [CH2]OC(=O)c1cccc(Cc2ccccc2)n1 + [H], 414.3
C-H: COC(=O)c1[c]ccc(Cc2ccccc2)n1 + [H], 481.9
C-H: COC(=O)c1c[c]cc(Cc2ccccc2)n1 + [H], 469.6
C-H: COC(=O)c1cc[c]c(Cc2ccccc2)n1 + [H], 473.3
C-H: COC(=O)c1cccc([CH]c2ccccc2)n1 + [H], 353.3
C-H: COC(=O)c1cccc(Cc2[c]cccc2)n1 + [H], 470.2
C-H: COC(=O)c1cccc(Cc2c[c]ccc2)n1 + [H], 470.4
C-H: COC(=O)c1cccc(Cc2cc[c]cc2)n1 + [H], 472.1

### COC(=O)c1cccc(Cl)n1

C-O: [CH3] + [O]C(=O)c1cccc(Cl)n1, 369.5
C-O: C[O] + O=[C]c1cccc(Cl)n1, 422.8
C-C: CO[C]=O + Clc1ccc[c]n1, 421.8
C-Cl: COC(=O)c1ccc[c]n1 + [Cl], 387.6
C-H: [CH2]OC(=O)c1cccc(Cl)n1 + [H], 415.3
C-H: COC(=O)c1[c]ccc(Cl)n1 + [H], 484.9
C-H: COC(=O)c1c[c]cc(Cl)n1 + [H], 472.4
C-H: COC(=O)c1cc[c]c(Cl)n1 + [H], 480.2

### COC(=O)c1cccc(F)n1

C-O: [CH3] + [O]C(=O)c1cccc(F)n1, 369.6
C-O: C[O] + O=[C]c1cccc(F)n1, 422.8
C-C: CO[C]=O + Fc1ccc[c]n1, 423.3
C-F: COC(=O)c1ccc[c]n1 + [F], 527.6
C-H: [CH2]OC(=O)c1cccc(F)n1 + [H], 415.2
C-H: COC(=O)c1[c]ccc(F)n1 + [H], 486.9
C-H: COC(=O)c1c[c]cc(F)n1 + [H], 473.9
C-H: COC(=O)c1cc[c]c(F)n1 + [H], 482.4